Calculated geometry (gas phase, Å, at the energy minimum)

28
C8H14F2N2O2
H -1.6427 1.1236 1.9587
H 1.3348 -1.1594 -0.1186
C -1.7183 0.0204 -1.3287
H 0.2487 0.2227 3.1895
F 0.6398 1.7852 -1.4378
H -2.0097 -0.5010 1.3990
C 0.6090 0.6167 -2.0742
N 1.9705 -0.7306 2.3267
O 2.2452 -0.8172 -2.9043
H 2.4779 0.1387 2.2218
H -1.5196 1.9423 -0.3601
C 0.5345 -0.4716 2.3899
O 2.8879 0.6734 -1.4532
C -0.2576 -0.4393 -1.4258
C -1.4608 0.4142 1.1492
H 0.5752 1.0081 0.8624
F 0.2404 0.8538 -3.3390
C -1.9859 0.9758 -0.1676
H -3.0600 1.1527 -0.0982
H 0.0311 -1.4201 2.5942
H -2.0391 0.4577 -2.2744
H -0.2480 -1.8359 0.1727
H 2.2946 -1.1558 3.1841
H -0.1985 -1.2739 -2.1262
C 0.0256 0.0830 1.0674
H -2.3156 -0.8827 -1.1826
N 2.0642 0.1254 -2.1564
C 0.2763 -0.9060 -0.0683
SMILES: NC[C@@H]1CCC[C@@H](C(F)(F)[N+](=O)[O-])C1

35
C11H17N5O2
C -0.3035 -1.9892 -0.6868
H -0.6797 0.0207 -3.4006
C 0.8127 1.1635 -0.8021
C 2.0290 1.7117 1.3211
C -0.3012 2.4972 0.8934
C -2.2651 -1.7276 0.8113
H 0.0604 3.4348 0.4482
C 0.6654 -3.9119 -1.3333
N -0.4533 1.4583 -0.1266
C 0.5996 0.1544 -1.9337
N 1.4539 -2.0215 -2.2958
H -1.2810 2.6925 1.3285
C 0.6834 2.0421 1.9569
C -2.9073 -0.6221 1.6175
N -0.2464 -3.3040 -0.5702
H -3.2061 0.1992 0.9664
H 2.4656 2.6244 0.9062
H -1.0179 -0.2421 0.0972
C 1.8455 0.6851 0.2090
N 1.5189 -3.3530 -2.1751
H 1.1954 2.0777 -1.2797
H -3.7755 -1.0219 2.1289
O -0.5992 0.5439 -2.5998
H 2.7259 1.3350 2.0693
H 0.7245 -4.9884 -1.2530
H 0.7923 2.8208 2.7119
O -2.6699 -2.8620 0.8007
N -1.1732 -1.2607 0.0795
H 1.4548 0.2485 -2.6064
C 0.5791 -1.3237 -1.5898
H -2.1985 -0.2274 2.3454
H 2.7881 0.4872 -0.3037
H 0.2852 1.1540 2.4543
H -1.1115 1.7642 -0.8338
H 1.5098 -0.2599 0.6447
SMILES: CC(=O)Nc1ncnnc1[C@@H](O)[C@@H]1CCCCN1

27
C7H10N4O5S
H -3.1485 -2.6344 -0.2622
O -0.8035 3.3625 -0.8495
C -0.5051 0.9709 1.9848
O 0.2834 0.0258 1.4513
H -0.9369 2.9169 1.5621
H -2.2047 -2.9702 -1.7349
C -0.0247 -1.3200 1.8441
O 0.0052 -2.0156 -0.7885
O -1.2681 0.9183 -0.8504
H 0.9216 -0.4390 -1.2265
C 3.2204 1.7482 -1.3772
N 2.1559 2.5021 -0.9714
H 0.8537 -1.8884 1.5656
C -1.0727 -2.0266 -0.2133
N 1.5103 0.3901 -1.2778
H 3.3844 -0.4324 -1.8779
O -1.1469 0.8654 2.9942
H -2.0705 -1.6573 1.5335
H -0.2132 -1.3570 2.9111
H 4.1934 2.1831 -1.5185
N -1.1606 -1.8030 1.1324
C 2.8390 0.4391 -1.5662
C -2.3698 -2.2661 -0.9258
C 1.1570 1.6495 -0.9246
H -2.6849 -1.3137 -1.3518
N -0.4422 2.1128 1.2032
S -0.4719 2.0391 -0.4656
SMILES: CC(=O)NCOC(=O)NS(=O)(=O)c1ncc[nH]1

37
C12H18N2O3S2
C 2.1006 0.7801 3.1927
H 0.2517 -1.7197 -1.5213
H -3.5180 0.9214 -2.2682
N -0.1284 -1.0347 -0.8816
O 4.1687 0.6851 3.7663
C 0.6667 1.1806 3.0825
N 2.9820 1.3964 3.9355
H -2.8810 2.1370 -4.3317
C 0.3888 -0.9401 1.7639
C 0.0616 0.5531 1.8243
O -1.9442 -1.4974 0.7876
H -2.6214 -1.3490 -1.8186
H 0.1261 0.8256 3.9619
H 0.6519 1.3891 -1.5684
H 0.0438 -1.4235 2.6834
H -1.6754 0.9068 -4.7072
C -0.9874 -0.0119 -1.4951
C 2.6552 -0.3383 2.5106
C -0.0923 0.9669 -2.2425
H 4.7963 -0.9579 2.7073
H 0.4369 0.4516 -3.0486
H 2.1422 -0.9501 0.5310
C 3.9462 -0.3334 2.9194
H 2.1007 -2.2567 1.7070
S -1.0194 2.3576 -2.9194
H -1.0175 0.6973 1.8204
C 1.8833 -1.2007 1.5624
H -3.6942 -0.1230 -3.6719
H -1.5233 -1.2030 -3.1886
C -2.0398 -0.6374 -2.4041
H -1.4852 0.5174 -0.6830
O -0.0844 -3.1165 0.4217
C -2.2061 1.4039 -3.8925
C -2.9634 0.3932 -3.0460
H 0.5737 2.2648 3.0624
H 0.4726 1.0391 0.9356
S -0.5679 -1.7737 0.5129
SMILES: O=S(=O)(N[C@@H]1CCCSC1)[C@@H]1CCc2nocc2C1

34
C13H16N2OS2
C -1.5389 3.7446 0.0378
C 2.9612 -1.7709 -1.3396
N -3.1074 3.6182 1.8517
H 0.4121 -3.6711 -0.1915
C -2.2978 4.3163 1.0553
O -1.0277 -0.7435 -1.6588
C -2.4657 1.6281 0.6497
H -0.8986 4.3633 -0.5738
C 2.4635 -0.0346 1.3119
C 0.8398 -2.9308 -0.8659
S 2.2327 0.7681 -0.2857
H -1.0490 1.8923 -0.9478
H 2.4539 -3.7919 -2.0424
C -1.6236 2.3777 -0.1700
C 2.3298 -3.1697 -1.1584
H 3.4892 -0.3705 1.4423
C -0.6153 -0.8848 -0.5159
N -1.3220 -0.5441 0.5787
H -0.8386 -0.5802 1.4624
H 2.2115 0.6825 2.0888
C -2.5970 0.1378 0.4791
H 2.8008 -3.6866 -0.3256
C -3.1752 2.3004 1.6386
C 1.8197 -0.7641 -1.1320
H -3.2728 -0.2634 1.2337
H 3.4089 -1.6350 -2.3219
H 1.3526 -0.4844 -2.0764
C 0.7690 -1.5080 -0.2981
S 1.3667 -1.4876 1.4281
H -3.8342 1.7472 2.2987
H 3.7464 -1.6051 -0.6036
H -2.9995 -0.0995 -0.5043
H 0.2557 -2.9322 -1.7865
H -2.2503 5.3815 1.2413
SMILES: O=C(NCc1cccnc1)[C@@]12CCC[C@@H]1SCS2

30
C13H12N2O3
C -2.1367 -2.1099 -1.0380
C 0.7028 0.5433 0.9160
H -2.1116 1.0193 2.3429
C -2.4131 0.2767 1.6288
C 3.0906 2.8217 0.4360
H -2.7104 -3.6300 -2.4984
H 2.5151 -0.3468 0.2093
O -4.2793 -3.0339 -1.3794
H 1.0780 1.8794 -1.1487
O 3.0589 2.4175 -0.9268
H 3.9984 3.3973 0.5911
H 2.6467 1.6396 2.2209
C 0.1158 -1.2238 -0.7890
H 1.1406 -1.2364 -1.1279
C 2.1052 0.6516 0.3499
H -4.5839 -1.5173 0.3516
C 2.0632 1.4198 -1.0054
O 0.3386 1.2219 1.8554
C -2.5223 -1.2544 0.0087
C -0.8061 -2.0771 -1.4182
H 2.2806 0.7903 -1.8650
C -0.2648 -0.3783 0.2464
C -1.6149 -0.3963 0.6574
N -3.6671 -0.1304 1.5721
H 4.0239 1.0675 1.2547
C -3.1058 -2.9916 -1.6917
C 3.0334 1.5154 1.2132
H 2.2201 3.4457 0.6647
N -3.7232 -1.0571 0.5890
H -0.4725 -2.7238 -2.2198
SMILES: O=Cc1ccc(C(=O)[C@@H]2CCOC2)c2cn[nH]c12